Calculated positions (Å), relaxed molecules. Atoms in the order of the SMILES, hydrogens last

# CP(C)COC(=O)OCc1ccccc1

atom  x (Å)   y (Å)   z (Å)
C1    0.425   1.210   -1.534
P2    -0.203  2.925   -1.364
C3    0.919   3.528   -0.044
C4    -1.719  2.635   -0.349
O5    -1.492  1.833   0.828
C6    -1.767  0.538   0.697
O7    -2.299  0.011   -0.247
O8    -1.350  -0.082  1.803
C9    -1.350  -1.523  1.705
C10   -0.193  -1.988  0.870
C11   -0.395  -2.498  -0.409
C12   0.690   -2.882  -1.191
C13   1.983   -2.749  -0.699
C14   2.192   -2.236  0.578
C15   1.108   -1.861  1.360
H16   -0.269  0.614   -2.124
H17   0.584   0.720   -0.572
H18   1.379   1.248   -2.062
H19   1.928   3.599   -0.447
H20   0.924   2.861   0.817
H21   0.613   4.524   0.273
H22   -2.078  3.595   0.017
H23   -2.490  2.171   -0.960
H24   -1.257  -1.852  2.735
H25   -2.298  -1.857  1.292
H26   -1.401  -2.572  -0.797
H27   0.525   -3.278  -2.183
H28   2.827   -3.043  -1.309
H29   3.197   -2.133  0.963
H30   1.267   -1.459  2.352

# NC[C@H]1C=C1c1ccc(Cl)cc1

atom  x (Å)   y (Å)   z (Å)
N1    -0.060  -1.233  -2.749
C2    -1.099  -1.795  -1.876
C3    -1.742  -0.692  -1.075
C4    -2.269  -0.915  0.316
C5    -1.153  -0.250  0.230
C6    -0.031  0.441   0.814
C7    1.052   0.801   0.007
C8    2.145   1.461   0.551
C9    2.148   1.762   1.907
Cl10  3.508   2.587   2.591
C11   1.082   1.412   2.729
C12   -0.003  0.750   2.178
H13   -0.489  -0.627  -3.437
H14   0.395   -1.971  -3.269
H15   -0.622  -2.496  -1.188
H16   -1.868  -2.349  -2.429
H17   -2.232  0.064   -1.693
H18   -3.049  -1.352  0.911
H19   1.029   0.532   -1.041
H20   2.989   1.739   -0.062
H21   1.111   1.658   3.780
H22   -0.840  0.472   2.804

# CO[C@](O)(CS)c1ccc(C#N)cc1

atom  x (Å)   y (Å)   z (Å)
C1    2.111   -1.515  -0.692
O2    1.824   -0.937  0.575
C3    1.193   0.321   0.512
O4    1.919   1.231   -0.256
C5    1.089   0.783   1.969
S6    2.702   1.166   2.693
C7    -0.201  0.212   -0.079
C8    -0.711  1.202   -0.915
C9    -2.007  1.106   -1.405
C10   -2.801  0.013   -1.055
C11   -4.140  -0.091  -1.560
N12   -5.221  -0.176  -1.965
C13   -2.295  -0.982  -0.215
C14   -1.001  -0.877  0.268
H15   1.197   -1.687  -1.264
H16   2.592   -2.466  -0.487
H17   2.779   -0.878  -1.269
H18   2.686   1.482   0.279
H19   0.519   1.708   2.008
H20   0.577   0.027   2.558
H21   3.195   -0.074  2.590
H22   -0.087  2.039   -1.186
H23   -2.405  1.868   -2.057
H24   -2.915  -1.827  0.047
H25   -0.596  -1.651  0.905

# c1ccc(COCOCc2ccco2)cc1

atom  x (Å)   y (Å)   z (Å)
C1    2.450   -2.325  -3.367
C2    3.140   -2.210  -2.162
C3    2.442   -2.040  -0.975
C4    1.046   -1.986  -0.975
C5    0.305   -1.781  0.316
O6    0.508   -0.477  0.863
C7    -0.048  0.543   0.079
O8    -1.445  0.464   -0.005
C9    -2.098  0.624   1.252
C10   -1.904  1.969   1.847
C11   -1.182  2.414   2.906
C12   -1.369  3.833   2.958
C13   -2.188  4.135   1.921
O14   -2.527  3.015   1.233
C15   0.365   -2.098  -2.184
C16   1.062   -2.268  -3.377
H17   2.994   -2.462  -4.290
H18   4.220   -2.257  -2.151
H19   2.975   -1.944  -0.038
H20   -0.762  -1.963  0.170
H21   0.674   -2.462  1.081
H22   0.302   0.493   -0.951
H23   0.269   1.472   0.555
H24   -1.742  -0.122  1.964
H25   -3.151  0.446   1.047
H26   -0.585  1.802   3.560
H27   -0.951  4.528   3.664
H28   -2.605  5.054   1.557
H29   -0.717  -2.043  -2.188
H30   0.522   -2.352  -4.310

# C=C[C@H](Cc1ccccc1)[S@](C)=O

atom  x (Å)   y (Å)   z (Å)
C1    1.548   0.800   -2.634
C2    1.013   0.427   -1.470
C3    -0.305  -0.262  -1.350
C4    -1.312  0.458   -0.438
C5    -0.814  0.715   0.960
C6    -0.997  -0.238  1.964
C7    -0.512  -0.012  3.249
C8    0.157   1.169   3.547
C9    0.336   2.128   2.557
C10   -0.148  1.901   1.273
S11   -0.055  -1.956  -0.681
C12   0.601   -2.672  -2.190
O13   -1.411  -2.536  -0.501
H14   1.039   0.615   -3.572
H15   2.500   1.308   -2.676
H16   1.539   0.629   -0.545
H17   -0.760  -0.401  -2.334
H18   -1.559  1.405   -0.922
H19   -2.216  -0.149  -0.405
H20   -1.519  -1.156  1.732
H21   -0.661  -0.759  4.015
H22   0.534   1.344   4.546
H23   0.849   3.053   2.783
H24   -0.010  2.652   0.505
H25   0.819   -3.714  -1.973
H26   1.510   -2.148  -2.478
H27   -0.161  -2.599  -2.964

# CS(=O)(=O)[C@H]1C(=O)OC[C@@H]1CN

atom  x (Å)   y (Å)   z (Å)
C1    -1.625  -1.513  2.166
S2    -0.120  -1.381  1.263
O3    0.011   -2.528  0.413
O4    0.942   -1.046  2.170
C5    -0.366  0.034   0.200
C6    -0.524  1.308   1.014
O7    -1.479  1.636   1.658
O8    0.583   2.059   0.899
C9    1.608   1.355   0.173
C10   0.889   0.274   -0.634
C11   0.520   0.759   -2.032
N12   -0.340  -0.216  -2.689
H13   -2.429  -1.746  1.474
H14   -1.809  -0.579  2.688
H15   -1.471  -2.333  2.865
H16   -1.244  -0.164  -0.412
H17   2.116   2.085   -0.453
H18   2.301   0.931   0.897
H19   1.497   -0.628  -0.711
H20   -0.030  1.699   -1.953
H21   1.450   0.972   -2.571
H22   0.150   -1.090  -2.825
H23   -0.627  0.113   -3.599

# CC(=O)OC[C@H](C)OC(=O)CCC(=O)O

atom  x (Å)   y (Å)   z (Å)
C1    -1.113  -3.085  0.705
C2    -1.357  -2.285  -0.535
O3    -2.428  -1.895  -0.926
O4    -0.196  -2.020  -1.170
C5    -0.294  -1.142  -2.293
C6    -0.430  0.297   -1.850
C7    -0.484  1.252   -3.019
O8    0.735   0.567   -1.042
C9    0.549   1.359   0.019
O10   -0.478  1.943   0.265
C11   1.793   1.442   0.868
C12   1.441   1.815   2.293
C13   0.600   0.754   2.946
O14   0.336   -0.320  2.468
O15   0.172   1.134   4.162
H16   -2.055  -3.477  1.073
H17   -0.669  -2.427  1.452
H18   -0.411  -3.890  0.505
H19   0.631   -1.282  -2.846
H20   -1.148  -1.414  -2.910
H21   -1.310  0.411   -1.222
H22   -1.356  1.041   -3.635
H23   0.411   1.157   -3.635
H24   -0.557  2.276   -2.660
H25   2.446   2.198   0.430
H26   2.311   0.487   0.820
H27   2.337   1.953   2.899
H28   0.881   2.749   2.327
H29   -0.359  0.405   4.507